Calculated isomers (isolated molecules, 298.15 K)

C8H11NO3 (±0.2 kcal/mol)

isomer: enthalpy above the lowest of these (kcal/mol)
COC(=O)[C@@H]1NC(=O)[C@@H]1C1CC1: 0.0
COC(=O)[C@@H]1NC(=O)[C@H]1C1CC1: 0.5

C16H25N3O3S (±0.3 kcal/mol)

OCCc1ccnc2c1[C@@H](NC[C@@H]1O[C@@H](S)CC[C@@H]1NO)CC2: 0.0
OCCc1ccnc2c1[C@@H](NC[C@H]1O[C@@H](S)CC[C@H]1NO)CC2: 2.9
OCCc1ccnc2c1[C@@H](NC[C@@H]1O[C@H](S)CC[C@@H]1NO)CC2: 4.0
OCCc1ccnc2c1[C@@H](NC[C@@H]1O[C@@H](S)CC[C@H]1NO)CC2: 4.8

C15H24OSi (±0.3 kcal/mol)

C[Si](C)(C)[C@H]1CC[C@H](Oc2ccccc2)CC1: 0.0
C[Si](C)(C)[C@H]1CC[C@@H](Oc2ccccc2)CC1: 0.1

C5H11NO5S (±0.5 kcal/mol)

CS(=O)(=O)[C@@](N)(O)CCC(=O)O: 0.0
CS(=O)(=O)CNC(=O)OCCO: 10.0
CS(=O)(=O)[C@@H](NCCO)C(=O)O: 19.1
CS(=O)(=O)COC(=O)OCCN: 20.5
COCN[C@@H](C(=O)O)S(C)(=O)=O: 23.5
CS(=O)(=O)CCCCO[N+](=O)[O-]: 106.4